# Calculated vibrations (isolated molecules, harmonic)

## CSc1cc(CO)cc2nnoc12, C8H8N2O2S

Vibrational wavenumbers, cm⁻¹: 42, 49, 105, 122, 161, 178, 203, 240, 266, 297, 344, 377, 422, 450, 530, 552, 570, 623, 661, 687, 728, 776, 825, 882, 916, 932, 973, 982, 985, 998, 1028, 1080, 1155, 1208, 1244, 1279, 1293, 1351, 1359, 1382, 1418, 1429, 1475, 1482, 1496, 1511, 1514, 1630, 1652, 3029, 3058, 3095, 3151, 3168, 3190, 3207, 3834
Zero-point energy: 404.3 kJ/mol
Entropy at 298.15 K (vibrations below 60 cm^-1 counted as 60): 457.4 J/(mol K)
Rotational constants (GHz): 0.922, 0.594, 0.377

## C=C[C@H]1CCC=C1NC(C)=O, C9H13NO

Vibrational wavenumbers, cm⁻¹: 33, 68, 74, 78, 114, 161, 244, 269, 302, 341, 371, 429, 540, 544, 567, 631, 641, 697, 761, 836, 854, 880, 932, 944, 953, 989, 994, 1014, 1030, 1043, 1058, 1081, 1148, 1196, 1221, 1259, 1263, 1283, 1297, 1320, 1323, 1338, 1359, 1403, 1462, 1479, 1490, 1496, 1510, 1565, 1687, 1701, 1763, 3002, 3022, 3049, 3053, 3080, 3113, 3126, 3135, 3144, 3169, 3235, 3257, 3609
Zero-point energy: 538.5 kJ/mol
Entropy at 298.15 K (vibrations below 60 cm^-1 counted as 60): 446.3 J/(mol K)
Rotational constants (GHz): 1.522, 0.827, 0.554